Calculated enthalpies of isomers (gas phase, 298.15 K)

C18H22N4O2 (±4 kJ/mol)

isomer	enthalpy above the lowest of these (kJ/mol)
Cc1nccnc1[C@](C=O)(/C=C/C1CCCCCC1)c1cnno1	135
CC[C@H]1C[C@@H]1[C@](C)(OCc1cc(/C=N/O)ccn1)c1cncnc1	130
CN(CCO)c1ccc(C[C@H](NO)c2ccccc2)c2cn[nH]c12	60
O=C(C/C(=C\c1c[nH]cn1)c1ncco1)[C@H]1CC[C@H]2CC[C@H]2NC1	0

C13H15NO2 (±1.1 kJ/mol)

isomer	enthalpy above the lowest of these (kJ/mol)
NC(=O)[C@H]1C=CCC[C@H]1Oc1ccccc1	7
NC(=O)[C@H]1C=CCC[C@@H]1Oc1ccccc1	0